Conformers, computed (isolated molecules, atoms numbered as in the SMILES, hydrogens last, ±0.4 kJ/mol)

**CC(=O)CC[C@H](N)C(N)=O**

conformer: shape | energy above the lowest (kJ/mol)
1: C1-C2-C4-C5 -152°; C2-C4-C5-C6 61°; C4-C5-C6-N7 175°; C5-C6-N7-H19 160°; C5-C6-C8-N9 96° | 0.00
2: C1-C2-C4-C5 169°; C2-C4-C5-C6 -83°; C4-C5-C6-N7 56°; C5-C6-N7-H19 153°; C5-C6-C8-N9 113°; hydrogen bond N7-H···O3 2.21 Å | 2.38
3: C1-C2-C4-C5 90°; C2-C4-C5-C6 61°; C4-C5-C6-N7 -177°; C5-C6-N7-H19 168°; C5-C6-C8-N9 -95°; hydrogen bond N9-H···O3 2.06 Å | 2.74
4: C1-C2-C4-C5 -170°; C2-C4-C5-C6 66°; C4-C5-C6-N7 -165°; C5-C6-N7-H19 -39°; C5-C6-C8-N9 134° | 4.75
5: C1-C2-C4-C5 -80°; C2-C4-C5-C6 -50°; C4-C5-C6-N7 -56°; C5-C6-N7-H19 62°; C5-C6-C8-N9 103° | 8.33

**CS[C@H]1CC[C@H](CF)C1=O**

1: C1-S2-C3-C4 -179°; C5-C6-C7-F8 -52° | 0.00
2: C1-S2-C3-C4 169°; C5-C6-C7-F8 -55° | 6.98
3: C1-S2-C3-C4 -74°; C5-C6-C7-F8 -55° | 10.42
4: C1-S2-C3-C4 61°; C5-C6-C7-F8 -55° | 13.20
5: C1-S2-C3-C4 69°; C5-C6-C7-F8 -52° | 14.19

**Cc1[nH]ncc1NP(C)C**

1: C5-C6-N7-P8 82°; C6-N7-P8-C9 59° | 0.00
2: C5-C6-N7-P8 108°; C6-N7-P8-C9 -87° | 5.20
3: C5-C6-N7-P8 -13°; C6-N7-P8-C9 -96° | 11.60
4: C5-C6-N7-P8 -73°; C6-N7-P8-C9 -82° | 17.43

**N[C@H]1NC(=O)[C@H]1[C@H]1CO1**

1: H10-N1-C2-N3 77°; C4-C6-C7-C8 -31°; hydrogen bond N1-H···O9 2.28 Å | 0.00
2: H10-N1-C2-N3 -67°; C4-C6-C7-C8 -30°; hydrogen bond N1-H···O9 2.25 Å | 3.02
3: H10-N1-C2-N3 78°; C4-C6-C7-C8 -173° | 19.57
4: H10-N1-C2-N3 -130°; C4-C6-C7-C8 67°; hydrogen bond N1-H···O9 2.09 Å | 23.56

17
N[C@H]1NC(=O)[C@H]1[C@H]1CO1 conformer 1, 0.00 kJ/mol
N 1.477 0.211 1.432
C 1.306 0.671 0.093
N 1.533 -0.270 -1.024
C 0.258 -0.232 -1.503
O -0.288 -0.757 -2.439
C -0.171 0.752 -0.399
C -1.207 0.257 0.558
C -2.233 -0.696 0.136
O -1.105 -1.128 0.910
H 2.452 0.140 1.685
H 1.027 -0.684 1.576
H 1.865 1.596 -0.035
H 2.356 -0.729 -1.378
H -0.448 1.728 -0.795
H -1.414 0.903 1.403
H -2.233 -1.040 -0.889
H -3.175 -0.721 0.668

17
N[C@H]1NC(=O)[C@H]1[C@H]1CO1 conformer 2, 3.02 kJ/mol
N 1.134 0.831 1.617
C 0.102 1.303 0.741
N 0.613 1.742 -0.552
C -0.103 0.866 -1.312
O -0.164 0.660 -2.496
C -0.798 0.293 -0.063
C -0.580 -1.159 0.212
C -0.343 -2.115 -0.871
O 0.740 -1.649 -0.053
H 1.552 -0.021 1.266
H 0.781 0.667 2.549
H -0.468 2.072 1.260
H 1.324 2.413 -0.792
H -1.860 0.534 -0.036
H -1.001 -1.533 1.139
H -0.328 -1.749 -1.888
H -0.602 -3.154 -0.719

17
N[C@H]1NC(=O)[C@H]1[C@H]1CO1 conformer 3, 19.57 kJ/mol
N -0.185 -1.818 -0.425
C 0.722 -1.003 0.323
N 1.954 -0.526 -0.334
C 1.713 0.808 -0.105
O 2.363 1.796 -0.304
C 0.331 0.495 0.500
C -0.862 0.981 -0.263
C -2.201 0.859 0.306
O -1.527 2.120 0.279
H 0.142 -2.771 -0.488
H -0.313 -1.467 -1.365
H 0.923 -1.500 1.270
H 2.827 -0.990 -0.530
H 0.247 0.808 1.539
H -0.767 1.009 -1.343
H -2.310 0.418 1.289
H -3.057 0.782 -0.351

17
N[C@H]1NC(=O)[C@H]1[C@H]1CO1 conformer 4, 23.56 kJ/mol
N -1.595 0.615 0.706
C -1.032 0.486 -0.611
N -0.086 1.542 -1.009
C 0.918 0.692 -1.372
O 1.988 0.852 -1.895
C 0.131 -0.524 -0.843
C 0.819 -1.204 0.309
C 1.013 -0.600 1.623
O 0.034 -1.642 1.423
H -1.511 -0.256 1.215
H -2.568 0.873 0.663
H -1.804 0.361 -1.372
H -0.232 2.510 -1.247
H -0.095 -1.252 -1.621
H 1.559 -1.930 -0.008
H 0.593 0.376 1.823
H 1.866 -0.901 2.215

**N[C@H]1NC(=O)[C@@H]1[C@H]1CO1**

1: H10-N1-C2-N3 -43°; C4-C6-C7-C8 -139° | 0.00
2: H10-N1-C2-N3 176°; C4-C6-C7-C8 107° | 4.81
3: H10-N1-C2-N3 -45°; C4-C6-C7-C8 101° | 6.10
4: H10-N1-C2-N3 84°; C4-C6-C7-C8 105° | 12.99

17
N[C@H]1NC(=O)[C@@H]1[C@H]1CO1 conformer 1, 0.00 kJ/mol
N -2.156 -0.343 0.043
C -0.765 -0.668 0.098
N -0.251 -1.757 -0.766
C 0.715 -0.986 -1.361
O 1.628 -1.237 -2.099
C 0.183 0.282 -0.669
C 1.192 1.055 0.120
C 0.858 1.639 1.416
O 1.645 0.444 1.329
H -2.488 -0.320 -0.912
H -2.716 -1.009 0.555
H -0.465 -0.801 1.136
H -0.264 -2.756 -0.640
H -0.351 0.938 -1.357
H 1.982 1.508 -0.466
H 1.393 2.511 1.765
H -0.142 1.499 1.809

17
N[C@H]1NC(=O)[C@@H]1[C@H]1CO1 conformer 2, 4.81 kJ/mol
N 2.078 1.203 0.712
C 1.356 0.154 0.052
N 1.538 -1.148 0.685
C 0.207 -1.421 0.846
O -0.392 -2.384 1.243
C -0.180 -0.043 0.272
C -1.044 -0.075 -0.941
C -2.454 0.296 -0.881
O -1.483 1.200 -1.422
H 1.981 2.076 0.213
H 1.743 1.335 1.657
H 1.627 0.162 -1.005
H 2.357 -1.719 0.812
H -0.582 0.640 1.019
H -0.732 -0.756 -1.727
H -2.875 0.596 0.070
H -3.145 -0.116 -1.604

17
N[C@H]1NC(=O)[C@@H]1[C@H]1CO1 conformer 3, 6.10 kJ/mol
N 1.497 1.785 -0.681
C 0.518 1.215 0.189
N -0.856 1.764 0.168
C -1.460 0.588 -0.185
O -2.609 0.262 -0.319
C -0.098 -0.127 -0.282
C 0.045 -1.305 0.623
C -0.110 -2.665 0.118
O 1.187 -2.136 0.412
H 1.129 1.915 -1.613
H 1.832 2.675 -0.342
H 0.929 1.170 1.197
H -1.252 2.630 0.495
H 0.192 -0.386 -1.299
H -0.180 -1.124 1.669
H -0.315 -2.813 -0.935
H -0.448 -3.446 0.785

17
N[C@H]1NC(=O)[C@@H]1[C@H]1CO1 conformer 4, 12.99 kJ/mol
N 1.927 -0.689 -1.260
C 0.752 0.135 -1.089
N -0.359 -0.220 -1.971
C -1.189 -0.658 -0.978
O -2.304 -1.105 -0.972
C -0.138 -0.310 0.097
C -0.535 0.736 1.082
C -0.902 0.383 2.449
O 0.382 0.949 2.160
H 2.499 -0.349 -2.022
H 2.495 -0.643 -0.423
H 0.953 1.210 -1.107
H -0.440 -0.267 -2.973
H 0.258 -1.194 0.596
H -0.943 1.651 0.665
H -0.886 -0.658 2.743
H -1.569 1.028 3.004

**N[C@H]1NC(=O)[C@@H]1[C@@H]1CO1**

1: H10-N1-C2-N3 -43°; C4-C6-C7-C8 28° | 0.00
2: H10-N1-C2-N3 176°; C4-C6-C7-C8 27° | 4.21
3: H10-N1-C2-N3 176°; C4-C6-C7-C8 -73° | 10.02
4: H10-N1-C2-N3 -44°; C4-C6-C7-C8 -69° | 11.35
5: H10-N1-C2-N3 76°; C4-C6-C7-C8 168° | 12.44

17
N[C@H]1NC(=O)[C@@H]1[C@@H]1CO1 conformer 1, 0.00 kJ/mol
N -1.901 1.440 -0.840
C -0.693 1.080 -0.169
N -0.691 1.014 1.309
C -0.237 -0.276 1.371
O 0.121 -0.976 2.281
C -0.345 -0.431 -0.157
C 0.901 -0.827 -0.880
C 1.952 -1.613 -0.235
O 2.096 -0.196 -0.417
H -2.698 0.972 -0.430
H -2.068 2.435 -0.806
H 0.126 1.688 -0.551
H -0.613 1.741 2.003
H -1.190 -1.049 -0.460
H 0.819 -0.868 -1.961
H 2.609 -2.213 -0.850
H 1.813 -1.921 0.792

17
N[C@H]1NC(=O)[C@@H]1[C@@H]1CO1 conformer 2, 4.21 kJ/mol
N 0.511 -1.277 2.218
C -0.130 -0.860 1.005
N -1.345 -0.088 1.241
C -1.016 0.950 0.415
O -1.619 1.919 0.034
C 0.383 0.358 0.166
C 0.744 0.080 -1.257
C 0.155 0.830 -2.367
O -0.302 -0.491 -2.044
H 1.307 -1.870 2.030
H 0.818 -0.483 2.764
H -0.297 -1.735 0.376
H -2.242 -0.375 1.599
H 1.173 0.910 0.677
H 1.711 -0.386 -1.415
H 0.700 0.900 -3.299
H -0.551 1.618 -2.144

17
N[C@H]1NC(=O)[C@@H]1[C@@H]1CO1 conformer 3, 10.02 kJ/mol
N 2.312 0.651 0.046
C 0.916 0.528 -0.266
N 0.677 0.126 -1.649
C -0.048 -0.995 -1.355
O -0.610 -1.813 -2.033
C 0.119 -0.744 0.157
C -1.163 -0.573 0.912
C -1.987 0.627 0.810
O -1.160 0.401 1.960
H 2.439 0.995 0.988
H 2.784 -0.240 -0.035
H 0.426 1.459 0.010
H 0.927 0.556 -2.524
H 0.758 -1.481 0.641
H -1.666 -1.497 1.172
H -1.674 1.446 0.174
H -3.050 0.553 0.993

17
N[C@H]1NC(=O)[C@@H]1[C@@H]1CO1 conformer 4, 11.35 kJ/mol
N 2.204 -0.793 0.184
C 0.980 -0.085 0.392
N 0.978 1.385 0.215
C 0.100 1.392 -0.833
O -0.400 2.272 -1.481
C -0.013 -0.145 -0.792
C -1.404 -0.639 -0.527
C -2.063 -0.474 0.764
O -1.545 -1.748 0.361
H 2.677 -0.472 -0.650
H 2.834 -0.693 0.966
H 0.558 -0.397 1.344
H 1.390 2.142 0.736
H 0.418 -0.640 -1.662
H -2.038 -0.692 -1.404
H -3.142 -0.411 0.804
H -1.534 -0.002 1.583